Enthalpies of homolysis of O=C(O)C(C(=O)O)c1ccncc1, calculated (gas phase, 298.15 K, ±0.6 kcal/mol)

{"bond": "C-O", "radicals_formed": "O=[C]C(C(=O)O)c1ccncc1 + hydroxyl radical ([OH])", "enthalpy_of_homolysis_kcal_per_mol": 109.2}
{"bond": "C-C", "radicals_formed": "O=[C]O + O=C(O)[CH]c1ccncc1", "enthalpy_of_homolysis_kcal_per_mol": 73.1}
{"bond": "C-C", "radicals_formed": "O=C(O)[CH]C(=O)O + [c]1ccncc1", "enthalpy_of_homolysis_kcal_per_mol": 92.1}
{"bond": "O-H", "radicals_formed": "[O]C(=O)C(C(=O)O)c1ccncc1 + hydrogen atom ([H])", "enthalpy_of_homolysis_kcal_per_mol": 110.7}
{"bond": "C-H", "radicals_formed": "O=C(O)[C](C(=O)O)c1ccncc1 + hydrogen atom ([H])", "enthalpy_of_homolysis_kcal_per_mol": 90.0}
{"bond": "C-H", "radicals_formed": "O=C(O)C(C(=O)O)c1[c]cncc1 + hydrogen atom ([H])", "enthalpy_of_homolysis_kcal_per_mol": 113.6}
{"bond": "C-H", "radicals_formed": "O=C(O)C(C(=O)O)c1c[c]ncc1 + hydrogen atom ([H])", "enthalpy_of_homolysis_kcal_per_mol": 107.4}